**Bond dissociation enthalpies of COC(O)(CCC(=O)O)SC, calculated (gas phase, 298.15 K, some bonds left out, machine-learned potential, ±2 kJ/mol)**

bond,radicals formed,bond dissociation enthalpy (kJ/mol)
C-O,methoxy radical (C[O]) + CS[C](O)CCC(=O)O,358.6
C-O,CO[C](CCC(=O)O)SC + hydroxyl radical ([OH]),404.6
C-C,CO[C](O)SC + [CH2]CC(=O)O,376.7
C-C,[CH2]C(O)(OC)SC + [CH2]C(=O)O,372.1
C-C,[CH2]CC(O)(OC)SC + O=[C]O,398.8
C-O,COC(O)(CC[C]=O)SC + hydroxyl radical ([OH]),466.2
C-S,CO[C](O)CCC(=O)O + C[S],293.2
C-S,COC(O)([S])CCC(=O)O + methyl radical ([CH3]),315.1
C-H,[CH2]OC(O)(CCC(=O)O)SC + hydrogen atom ([H]),408.3
C-H,COC(O)([CH]CC(=O)O)SC + hydrogen atom ([H]),415.7
C-H,COC(O)(C[CH]C(=O)O)SC + hydrogen atom ([H]),393.8
O-H,COC(O)(CCC([O])=O)SC + hydrogen atom ([H]),461.8
C-H,[CH2]SC(O)(CCC(=O)O)OC + hydrogen atom ([H]),389.9